# Computed electron affinities of radicals (isolated molecules, 298.15 K, ±2 kJ/mol)

| radical | anion | electron affinity (kJ/mol) |
| --- | --- | --- |
| [CH2]C(=O)NCC=NCC1CC1 | [CH2-]C(=O)NCC=NCC1CC1 | 158 |
| [CH2]C(=O)NCC=NCCN | [CH2-]C(=O)NCC=NCCN | 165 |
| [CH2]C(=O)NCC=NCCO | [CH2-]C(=O)NCC=NCCO | 173 |
| [CH2]C(=O)NCC=NCCl | [CH2-]C(=O)NCC=NCCl | 176 |
| [CH2]C(=O)NCC=NCC(F)(F)F | [CH2-]C(=O)NCC=NCC(F)(F)F | 178 |
| CC(=O)NCC=N[CH]C(N)=O | CC(=O)NCC=N[CH-]C(N)=O | 198 |
| [CH2]C(=O)NCC=NCC(N)=O | [CH2-]C(=O)NCC=NCC(N)=O | 220 |
| CC(=O)[N]CC=NCCN | CC(=O)[N-]CC=NCCN | 279 |
| CC(=O)[N]CC=NCC1CC1 | CC(=O)[N-]CC=NCC1CC1 | 284 |
| CC(=O)[N]CC=NCCO | CC(=O)[N-]CC=NCCO | 298 |
| CC(=O)[N]CC=NCCl | CC(=O)[N-]CC=NCCl | 307 |
| CC(=O)[N]CC=NCC(F)(F)F | CC(=O)[N-]CC=NCC(F)(F)F | 313 |
| CC(=O)[N]CC=NCC(N)=O | CC(=O)[N-]CC=NCC(N)=O | 337 |
| CC(=O)NCC=NCC([NH])=O | CC(=O)NCC=NCC([NH-])=O | 349 |